# Computed reaction enthalpies from bond strengths (isolated molecules, 298.15 K, bond dissociation enthalpies in kcal/mol, ±0.5 kcal/mol)

CC(=O)C(C)(C)CCl + O → CO + CC(C)(C=O)CCl
Broken: C-C in CC(=O)C(C)(C)CCl 83.6, O-H in O 118.6
Formed: C-O in CO 91.8, C-H in CC(C)(C=O)CCl 89.5
ΔH = 202.2 - 181.3 = 20.9 kcal/mol

CC(CC(=O)O)OC(=O)CS + Cl → O=C(O)CC(CCl)OC(=O)CS + [H][H]
Broken: C-H in CC(CC(=O)O)OC(=O)CS 103.2, Cl-H in Cl 103.0
Formed: C-Cl in O=C(O)CC(CCl)OC(=O)CS 84.7, H-H in [H][H] 104.1
ΔH = 206.2 - 188.8 = 17.4 kcal/mol

O=C(CCO)SCc1cccs1 + CCl → C + O=C(CCO)SCc1ccc(Cl)s1
Broken: H-C in O=C(CCO)SCc1cccs1 117.7, C-Cl in CCl 83.6
Formed: H-C in C 104.7, C-Cl in O=C(CCO)SCc1ccc(Cl)s1 97.9
ΔH = 201.3 - 202.6 = -1.3 kcal/mol